## Calculated conformers (isolated molecules, atoms numbered as in the SMILES, hydrogens last, ±0.1 kcal/mol)

### C#CNC[C@@H](CCc1c(O)c[nH]c1C=O)c1cn(C=O)cn1

conformer,shape,energy above the lowest (kcal/mol)
1,C2-N3-C4-C5 87°; N3-C4-C5-C6 166°; C4-C5-C6-C7 70°; C5-C6-C7-C8 -67°; C6-C7-C8-C9 107°; hydrogen bond O10-H···N22 1.83 Å,0.00
2,C2-N3-C4-C5 59°; N3-C4-C5-C6 60°; C4-C5-C6-C7 -173°; C5-C6-C7-C8 53°; C6-C7-C8-C9 54°,0.27
3,C2-N3-C4-C5 83°; N3-C4-C5-C6 179°; C4-C5-C6-C7 -162°; C5-C6-C7-C8 -54°; C6-C7-C8-C9 -59°; hydrogen bond O10-H···N22 2.04 Å,0.86
4,C2-N3-C4-C5 175°; N3-C4-C5-C6 -56°; C4-C5-C6-C7 90°; C5-C6-C7-C8 -153°; C6-C7-C8-C9 72°; hydrogen bond N3-H···N22 2.16 Å; hydrogen bond O10-H···N3 2.06 Å,2.35
5,C2-N3-C4-C5 -173°; N3-C4-C5-C6 176°; C4-C5-C6-C7 -178°; C5-C6-C7-C8 -77°; C6-C7-C8-C9 116°,3.76

### CCc1cccc2ccc(C(C)C)cc12

conformer,shape,energy above the lowest (kcal/mol)
1,C1-C2-C3-C4 100°; C9-C10-C11-C12 63°,0.00
2,C1-C2-C3-C4 -101°; C9-C10-C11-C12 -119°,0.42
3,C1-C2-C3-C4 0°; C9-C10-C11-C12 62°,0.49
4,C1-C2-C3-C4 0°; C9-C10-C11-C12 -118°,0.96